**Effects of one substituent, computed (gas phase, 298.15 K, ±2 kJ/mol)**

Addition of bromine to the C=C bond with BrBr:

substituent: molecule; product; reaction enthalpy (kJ/mol)
bromo: C=CC(Br)SC#N; N#CSC(Br)C(Br)CBr; -107.4
propargyl: C#CCC(C=C)SC#N; C#CCC(SC#N)C(Br)CBr; -110.2
trifluoromethoxy: C=CC(OC(F)(F)F)SC#N; N#CSC(OC(F)(F)F)C(Br)CBr; -110.8
phenyl: C=CC(SC#N)c1ccccc1; N#CSC(c1ccccc1)C(Br)CBr; -115.9
4-methylphenyl: C=CC(SC#N)c1ccc(C)cc1; Cc1ccc(C(SC#N)C(Br)CBr)cc1; -116.4

Addition of hydrogen cyanide to the carbonyl group with C#N:

dihydroxyboryl: O=CC(CB(O)O)C(=O)O; N#CC(O)C(CB(O)O)C(=O)O; -58.1
chloromethyl: O=CC(CCCl)C(=O)O; N#CC(O)C(CCCl)C(=O)O; -61.2
4-fluorophenyl: O=CC(Cc1ccc(F)cc1)C(=O)O; N#CC(O)C(Cc1ccc(F)cc1)C(=O)O; -68.5
4-cyanophenyl: N#Cc1ccc(CC(C=O)C(=O)O)cc1; N#Cc1ccc(CC(C(=O)O)C(O)C#N)cc1; -63.4
propargyl: C#CCCC(C=O)C(=O)O; C#CCCC(C(=O)O)C(O)C#N; -58.3